# Enthalpies of isomers (computed, gas phase, 298.15 K)

## C13H14F3NO (±1.2 kJ/mol)

isomer: relative enthalpy (kJ/mol)
CC(=O)CN(C)/C=C/c1ccc(C(F)(F)F)cc1: 0.0
CC(=O)CN(C)/C=C\c1ccc(C(F)(F)F)cc1: 11.5

## C10H11F3N2O2 (±3 kJ/mol)

COCNC(=O)Nc1ccc(C(F)(F)F)cc1: 0.0
C[C@H]1c2nc[nH]c2CC[C@]1(C=O)OC(F)(F)F: 37.7
CCOCC(=O)Nc1ccc(C(F)(F)F)nc1: 40.8

## C12H13F3O (±3 kJ/mol)

CCCC(=O)Cc1ccc(C(F)(F)F)cc1: 0.0
CC[C@H](CC=O)c1ccc(C(F)(F)F)cc1: 22.7
CCO[C@H]1Cc2cccc(C(F)(F)F)c2C1: 22.9
COC/C=C(/C)c1ccc(C(F)(F)F)cc1: 106.3
COC[C@H]1C[C@@H]1c1ccc(C(F)(F)F)cc1: 138.7

## C4H5NOS (±1.4 kJ/mol)

Cc1nc(O)cs1: 0.0
Nc1ccc(O)s1: 65.4
N#C[C@H]1SC[C@H]1O: 105.4
NC(=O)C#CCS: 140.2

## C7H15NO4 (±0.9 kJ/mol)

COCC[C@H](O)[C@H](O)NC(C)=O: 0.0
COCC[C@H](O)[C@@H](O)NC(C)=O: 4.6

## C8H13N6O3P (±1.2 kJ/mol)

CC(=O)NC[P@](C)N/C(=C\c1nnon1)C(N)=O: 0.0
CC(=O)NC[P@](C)N/C(=C/c1nnon1)C(N)=O: 14.3